**Computed reaction enthalpies from bond strengths (isolated molecules, 298.15 K, bond dissociation enthalpies in kJ/mol, machine-learned potential, ±2 kJ/mol)**

NCN1CCN(c2ccccc2)CC1 + chlorine, ClCl → hydrogen chloride, Cl + NCN1CCN(c2ccccc2)C(Cl)C1
Broken: H-C in NCN1CCN(c2ccccc2)CC1 390.6, Cl-Cl in chlorine, ClCl 242.0
Formed: H-Cl in hydrogen chloride, Cl 431.1, C-Cl in NCN1CCN(c2ccccc2)C(Cl)C1 343.2
ΔH = 632.6 - 774.3 = -141.7 kJ/mol

NC(CC=O)C[N+](=O)[O-] + chlorine, ClCl → hydrogen chloride, Cl + NC(Cl)(CC=O)C[N+](=O)[O-]
Broken: H-C in NC(CC=O)C[N+](=O)[O-] 375.4, Cl-Cl in chlorine, ClCl 242.0
Formed: H-Cl in hydrogen chloride, Cl 431.1, C-Cl in NC(Cl)(CC=O)C[N+](=O)[O-] 323.3
ΔH = 617.4 - 754.4 = -137.0 kJ/mol